Conformers of CCN(C=O)COC(F)(F)F (calculated, gas phase, atoms numbered as in the SMILES, hydrogens last, machine-learned potential, ±0.1 kcal/mol)

conformer	shape	ΔE (kcal/mol)
1	C1-C2-N3-C4 -79°; C2-N3-C4-O5 -4°; C2-N3-C6-O7 -74°; N3-C6-O7-C8 168°; C6-O7-C8-F9 57°	0.00
2	C1-C2-N3-C4 -90°; C2-N3-C4-O5 3°; C2-N3-C6-O7 76°; N3-C6-O7-C8 -163°; C6-O7-C8-F9 -177°	0.01
3	C1-C2-N3-C4 -108°; C2-N3-C4-O5 -177°; C2-N3-C6-O7 74°; N3-C6-O7-C8 -166°; C6-O7-C8-F9 -57°	0.87
4	C1-C2-N3-C4 106°; C2-N3-C4-O5 -177°; C2-N3-C6-O7 85°; N3-C6-O7-C8 -167°; C6-O7-C8-F9 -175°	1.15